Reaction enthalpies from bond strengths (computed, gas phase, 298.15 K, bond dissociation enthalpies in kcal/mol, ±0.5 kcal/mol):

N#CCC(=N)OCC=O + chlorine, ClCl -> O=CCl + N#CCC(=N)OCCl
Broken: C-C in N#CCC(=N)OCC=O 79.4, Cl-Cl in chlorine, ClCl 57.8
Formed: C-Cl in O=CCl 82.9, C-Cl in N#CCC(=N)OCCl 81.5
ΔH = 137.2 - 164.4 = -27.2 kcal/mol

OC1C=C(C2CC2)C1 + chlorine, ClCl -> hydrogen chloride, Cl + OC1C=C(C2CC2Cl)C1
Broken: H-C in OC1C=C(C2CC2)C1 108.5, Cl-Cl in chlorine, ClCl 57.8
Formed: H-Cl in hydrogen chloride, Cl 103.0, C-Cl in OC1C=C(C2CC2Cl)C1 91.0
ΔH = 166.3 - 194.0 = -27.7 kcal/mol

CCCOC(=O)OCC(C)=O + chlorine, ClCl -> hydrogen chloride, Cl + CCCOC(=O)OCC(=O)CCl
Broken: H-C in CCCOC(=O)OCC(C)=O 96.6, Cl-Cl in chlorine, ClCl 57.8
Formed: H-Cl in hydrogen chloride, Cl 103.0, C-Cl in CCCOC(=O)OCC(=O)CCl 76.1
ΔH = 154.4 - 179.1 = -24.7 kcal/mol

CC(=O)NC(=O)CCC=O + hydrogen fluoride, F -> O=CCF + CC(=O)NC(C)=O
Broken: C-C in CC(=O)NC(=O)CCC=O 80.5, F-H in hydrogen fluoride, F 136.3
Formed: C-F in O=CCF 102.3, C-H in CC(=O)NC(C)=O 98.3
ΔH = 216.8 - 200.6 = 16.2 kcal/mol

CC1CCN(CO)C1 + chlorine, ClCl -> CC1CCN(Cl)C1 + OCCl
Broken: N-C in CC1CCN(CO)C1 78.8, Cl-Cl in chlorine, ClCl 57.8
Formed: N-Cl in CC1CCN(Cl)C1 55.4, C-Cl in OCCl 83.2
ΔH = 136.6 - 138.6 = -2.0 kcal/mol